Conformers, calculated (gas phase, atoms numbered as in the SMILES, hydrogens last, ±0.004 eV):

**CC(=O)[SiH2]CCN**

conformer	shape	energy above the lowest (eV)
1	C1-C2-Si4-C5 -142°; C2-Si4-C5-C6 78°; Si4-C5-C6-N7 -45°; C5-C6-N7-H17 176°	0.000
2	C1-C2-Si4-C5 137°; C2-Si4-C5-C6 -38°; Si4-C5-C6-N7 -43°; C5-C6-N7-H17 172°	0.034
3	C1-C2-Si4-C5 168°; C2-Si4-C5-C6 -66°; Si4-C5-C6-N7 178°; C5-C6-N7-H17 -62°	0.125
4	C1-C2-Si4-C5 121°; C2-Si4-C5-C6 64°; Si4-C5-C6-N7 -74°; C5-C6-N7-H17 -171°; hydrogen bond N7-H···O3 2.12 Å	0.137
5	C1-C2-Si4-C5 -180°; C2-Si4-C5-C6 -180°; Si4-C5-C6-N7 180°; C5-C6-N7-H17 -57°	0.149

**CC(=O)[C@H]1C=CCC[C@H]1Oc1ccccc1**

conformer	shape	energy above the lowest (eV)
1	C1-C2-C4-C5 -172°; C8-C9-O10-C11 -80°; C9-O10-C11-C12 0°	0.000
2	C1-C2-C4-C5 135°; C8-C9-O10-C11 -161°; C9-O10-C11-C12 4°	0.009
3	C1-C2-C4-C5 -20°; C8-C9-O10-C11 -74°; C9-O10-C11-C12 -11°	0.010
4	C1-C2-C4-C5 136°; C8-C9-O10-C11 -79°; C9-O10-C11-C12 -1°	0.022

**CC(=O)[C@H]1C=CCC[C@@H]1Oc1ccccc1**

conformer	shape	energy above the lowest (eV)
1	C1-C2-C4-C5 50°; C8-C9-O10-C11 166°; C9-O10-C11-C12 172°	0.000
2	C1-C2-C4-C5 89°; C8-C9-O10-C11 79°; C9-O10-C11-C12 4°	0.025
3	C1-C2-C4-C5 -91°; C8-C9-O10-C11 81°; C9-O10-C11-C12 -3°	0.031
4	C1-C2-C4-C5 84°; C8-C9-O10-C11 86°; C9-O10-C11-C12 -125°	0.033

**CSCNC(=O)OCOC(C)=O**

conformer	shape	energy above the lowest (eV)
1	C1-S2-C3-N4 68°; S2-C3-N4-C5 -100°; C3-N4-C5-O6 -9°; N4-C5-O7-C8 -167°; C5-O7-C8-O9 126°	0.000
2	C1-S2-C3-N4 -65°; S2-C3-N4-C5 99°; C3-N4-C5-O6 12°; N4-C5-O7-C8 175°; C5-O7-C8-O9 -80°	0.033
3	C1-S2-C3-N4 63°; S2-C3-N4-C5 -98°; C3-N4-C5-O6 -12°; N4-C5-O7-C8 -174°; C5-O7-C8-O9 80°	0.033
4	C1-S2-C3-N4 -65°; S2-C3-N4-C5 102°; C3-N4-C5-O6 10°; N4-C5-O7-C8 -174°; C5-O7-C8-O9 82°	0.044
5	C1-S2-C3-N4 151°; S2-C3-N4-C5 -71°; C3-N4-C5-O6 160°; N4-C5-O7-C8 164°; C5-O7-C8-O9 -80°	0.098

**CC/C=C\CCCl**

conformer	shape	energy above the lowest (eV)
1	C1-C2-C3-C4 -120°; C3-C4-C5-C6 112°; C4-C5-C6-Cl7 -67°	0.000
2	C1-C2-C3-C4 -109°; C3-C4-C5-C6 -103°; C4-C5-C6-Cl7 -177°	0.002
3	C1-C2-C3-C4 -119°; C3-C4-C5-C6 -107°; C4-C5-C6-Cl7 68°	0.014
4	C1-C2-C3-C4 -116°; C3-C4-C5-C6 110°; C4-C5-C6-Cl7 64°	0.025
5	C1-C2-C3-C4 99°; C3-C4-C5-C6 121°; C4-C5-C6-Cl7 64°	0.029

**CC(=O)c1ccc2ccc(C)nc2c1**

conformer	shape	energy above the lowest (eV)
1	C1-C2-C4-C5 -180°	0.000
2	C1-C2-C4-C5 0°	0.060